Geometry (computed, isolated molecules, Å, at the energy minimum)

C[C@H](Nc1ccco1)C(=O)O, C7H9NO3

20
C7H9NO3
C 1.94 0.28 1.92
H 2.25 -0.56 2.54
C -0.28 0.64 -1.01
C -0.26 -0.80 1.59
C 0.92 -0.17 0.88
O -0.10 -2.13 1.76
O -0.87 1.70 -1.61
H 0.12 1.70 0.62
C -0.58 -0.52 -1.66
H -0.26 -1.51 -1.39
C -1.43 -0.14 -2.76
N 0.52 0.96 0.07
H 2.81 0.70 1.43
H -2.12 1.93 -3.26
C -1.58 1.20 -2.68
H 1.38 -0.92 0.23
O -1.22 -0.19 2.00
H 1.49 1.04 2.57
H -0.86 -2.44 2.26
H -1.87 -0.79 -3.49

Rotational constants (GHz): 2.153, 0.720, 0.641

CC(=O)C[C@H]1N[C@@H]1CN, C6H12N2O

21
C6H12N2O
H 1.38 0.29 -1.29
C -0.73 -3.39 0.39
H -0.56 3.93 -0.65
H 0.20 -3.79 -0.01
O -1.68 -1.34 -0.36
H -1.41 2.64 -0.18
N -0.47 2.99 -0.31
C 0.37 -1.12 0.85
C 0.25 2.16 -1.27
H 1.05 2.76 -1.71
H -0.38 1.81 -2.10
H 1.32 2.03 1.03
C 0.87 0.95 -0.61
H -0.60 0.84 1.00
N 1.54 1.10 0.69
H -0.75 -3.65 1.45
H 0.39 -1.34 1.92
C 0.28 0.35 0.60
H 1.31 -1.51 0.45
C -0.78 -1.89 0.23
H -1.58 -3.84 -0.11

Rotational constants (GHz): 3.387, 0.852, 0.752

C#CCC(=O)C[C@H]1CO1, C7H8O2

17
C7H8O2
C -0.61 -0.31 -0.65
C -0.35 1.05 -1.28
H -1.14 -1.12 1.25
C -1.92 2.92 -0.20
H 2.38 -2.62 0.74
C 1.63 -1.97 0.30
O -0.93 -1.26 -1.33
H 1.11 -2.36 -0.56
H 1.29 -0.90 2.17
C -0.40 -0.43 0.84
C -1.20 2.09 -0.70
H 0.70 1.29 -1.10
H -2.55 3.65 0.22
H -0.52 0.54 1.32
O 2.01 -0.59 0.21
C 0.99 -0.96 1.13
H -0.51 0.97 -2.35

Rotational constants (GHz): 3.193, 1.027, 0.932

CSc1cccc(CCCc2ccccc2)c1, C16H18S

35
C16H18S
H 0.73 -1.35 -1.13
H -1.57 1.35 -2.52
H 2.10 2.93 0.92
C -0.97 -1.06 2.45
C 2.55 1.91 -2.28
C -0.31 -1.65 -1.25
H 0.65 -0.69 1.07
C -2.26 -2.18 0.25
C 1.88 2.48 -0.04
C 2.85 2.47 -1.04
H 1.38 0.83 2.53
C -1.04 0.75 -1.77
H -0.31 -2.66 -1.66
C -2.89 -2.14 1.50
H 1.96 -0.79 3.01
H 1.07 0.93 -3.48
H -1.63 0.82 -0.85
C -1.00 -0.70 -2.24
H 3.29 1.91 -3.06
C 1.41 0.09 3.33
C 1.29 1.36 -2.51
C 0.63 1.92 -0.28
C -0.34 -1.10 1.21
H -3.88 -2.56 1.61
C 0.32 1.35 -1.52
C -2.25 -1.58 2.59
H -2.74 -1.56 3.56
H 1.91 0.52 4.19
H -2.02 -1.04 -2.41
H -0.12 1.93 0.50
S -0.24 -0.34 3.89
H -2.77 -2.62 -0.59
C -0.98 -1.66 0.10
H -0.48 -0.77 -3.20
H 3.82 2.91 -0.86

Rotational constants (GHz): 0.593, 0.312, 0.221